**Isomers, calculated (isolated molecules, 298.15 K, from a machine-learned potential, ±1.3 kJ/mol)**

**C15H19NO3S**

| isomer | relative enthalpy (kJ/mol) |
| --- | --- |
| O/N=C/c1ccccc1OC[C@H]1CS[C@H]2CCCO[C@@H]12 | 2 |
| O/N=C/c1ccccc1OC[C@H]1CS[C@@H]2CCCO[C@H]12 | 0 |
| O/N=C/c1ccccc1OC[C@H]1CS[C@@H]2CCCO[C@@H]12 | 9 |
| O/N=C/c1ccccc1OC[C@H]1CS[C@H]2CCCO[C@H]12 | 15 |

**C6H9NO4**

| isomer | relative enthalpy (kJ/mol) |
| --- | --- |
| CC(=O)O[C@H]1C[N@]1CC(=O)O | 0 |
| CC(=O)O[C@H]1C[N@@]1CC(=O)O | 9 |

**C21H26OS**

| isomer | relative enthalpy (kJ/mol) |
| --- | --- |
| c1ccc2c(C[C@H](S[C@@H]3CCCO3)C3CCCC3)cccc2c1 | 0 |
| c1ccc2c(C[C@H](S[C@H]3CCCO3)C3CCCC3)cccc2c1 | 2 |